Geometry, computed (isolated molecules, Å, at the energy minimum)

C[C@@H]1CCCCC[C@@]1(NO)[N+](=O)[O-], C8H16N2O3

Rotational constants (GHz): 1.115, 0.662, 0.611

29
C8H16N2O3
H 1.86 1.44 0.90
H -0.30 -0.24 -1.90
H 1.83 -2.06 -0.03
O 0.64 0.07 2.77
H 1.37 1.27 -0.77
H 0.20 3.02 0.74
O 3.12 -0.62 -0.07
H -1.19 -0.53 0.95
H -1.77 -1.13 -1.60
C -0.18 2.03 0.50
H -0.13 -2.87 -0.69
H -1.78 3.00 -0.55
H -0.21 -2.86 1.08
C 0.85 -0.38 0.44
N 1.10 -0.71 1.94
H -1.68 -2.74 0.12
H -0.48 2.42 -1.58
O 1.69 -1.74 2.21
N 1.80 -1.10 -0.36
C -0.56 -0.91 0.15
H -0.74 1.70 1.38
C -1.10 2.16 -0.71
H -2.47 1.10 -1.96
C -0.64 -2.44 0.17
H 3.44 -0.34 -0.93
H -2.67 0.77 -0.25
C 1.03 1.13 0.26
C -1.11 -0.37 -1.18
C -1.92 0.92 -1.04

C[C@@H]1CCCCC[C@@H]1C(=O)Nc1cnnc2ccccc12, C17H21N3O

Rotational constants (GHz): 0.653, 0.160, 0.144

42
C17H21N3O
C -1.46 4.93 2.20
H -0.52 0.41 -2.27
H 1.73 -2.11 -0.70
H 1.55 -3.44 1.11
C -0.86 -2.99 -1.72
H -1.25 1.61 1.56
H 2.84 2.32 -1.10
C 0.86 -1.46 -0.57
N 2.33 4.22 -0.49
C -0.97 2.65 1.54
C 2.12 2.89 -0.53
C -0.36 5.38 1.52
H -1.20 -3.20 -2.73
H 0.92 -4.19 -1.44
H -2.64 3.20 2.74
N 1.54 5.01 0.17
H -0.85 -1.59 0.78
C 1.07 2.27 0.11
H 0.08 0.57 0.67
C -0.27 -4.31 0.37
H 0.08 -5.30 0.70
H -2.10 5.62 2.73
H -1.66 -0.35 -1.15
C 0.48 -3.26 1.18
H -1.77 -2.82 -1.13
C -1.77 3.55 2.21
C -1.04 -0.52 -2.03
C 0.47 4.48 0.82
C 0.17 3.10 0.84
H -1.33 -4.27 0.62
H -0.56 -5.10 -1.58
C -0.13 -4.20 -1.15
O 2.35 0.19 -1.46
H 0.60 -1.73 -2.66
N 0.84 0.90 0.10
H -1.70 -0.76 -2.85
C 1.45 -0.06 -0.69
C -0.06 -1.68 -1.80
H 0.21 -3.38 2.24
C 0.23 -1.80 0.78
H 0.67 -1.18 1.56
H -0.10 6.43 1.49

C[C@@H]1CCCCC[C@H]1C(=O)Nc1cnnc2ccccc12, C17H21N3O

Rotational constants (GHz): 0.754, 0.141, 0.132

42
C17H21N3O
C 1.81 -1.73 0.45
C 1.29 -2.63 -0.66
N -0.73 0.59 -0.61
H 0.65 2.64 -1.77
H 2.70 -3.50 1.24
H 0.90 -2.05 -1.50
O 1.53 0.90 -0.71
C -5.20 1.71 -2.79
N -2.11 3.57 -3.19
C 3.13 -0.67 3.22
C 2.34 -2.55 1.63
C -1.19 1.57 -1.49
H 2.63 -1.14 0.05
C -2.55 1.55 -1.89
H -0.24 -1.29 0.90
H 0.24 0.86 2.20
H 2.28 1.29 3.16
H 2.54 -1.00 4.09
N -0.87 3.54 -2.83
H 2.84 0.74 1.60
C 0.70 -0.74 0.84
C -3.50 0.57 -1.50
C -0.40 2.58 -2.01
H -5.51 -0.10 -1.65
H 3.98 -2.62 3.02
C -4.79 0.65 -1.94
H 4.24 -1.58 1.63
C 0.57 0.32 -0.24
C 0.90 -0.01 2.19
H 0.54 -0.67 2.99
H 1.53 -2.80 2.32
H 2.09 -3.27 -1.05
C -2.95 2.59 -2.74
H 0.49 -3.28 -0.29
H -4.57 3.48 -3.84
H -1.43 0.02 -0.18
C 2.33 0.42 2.51
C -4.30 2.66 -3.18
C 3.49 -1.88 2.37
H 4.05 -0.24 3.62
H -6.23 1.76 -3.12
H -3.22 -0.26 -0.87